## Calculated isomers (gas phase, 298.15 K, ±1.1 kJ/mol)

### C9H15F3Si

isomer: relative enthalpy (kJ/mol)
- C[Si](C)(C)/C(=C/C(F)(F)F)C1CC1: 2
- C[Si](C)(C)/C(=C\C(F)(F)F)C1CC1: 0

### C17H31NOSi

- C[Si](C)(C)N(C(=O)[C@@H]1CC[C@@H]2CC[C@H]21)C1CCCCC1: 80
- C[Si](C)(C)N(C(=O)[C@@H]1CC[C@H]2CC[C@@H]21)C1CCCCC1: 79
- C[Si](C)(C)N(C(=O)[C@@H]1CC[C@H]2CC[C@H]21)C1CCCCC1: 0
- C[Si](C)(C)N(C(=O)[C@@H]1CC[C@@H]2CC[C@@H]21)C1CCCCC1: 11

### C12H12ClN

- N#C[C@@H]1CC[C@@H](c2ccc(Cl)cc2)C1: 2
- N#C[C@@H]1CC[C@H](c2ccc(Cl)cc2)C1: 0

### C20H34OS2

- O=C(C[C@@H]1CC[C@H]2CCCCCC[C@@H]2CCS1)[C@@H]1CCCCS1: 5
- O=C(C[C@@H]1CC[C@H]2CCCCCC[C@@H]2CCS1)[C@H]1CCCCS1: 4
- O=C(C[C@@H]1CC[C@@H]2CCCCCC[C@H]2CCS1)[C@@H]1CCCCS1: 27
- O=C(C[C@@H]1CC[C@@H]2CCCCCC[C@@H]2CCS1)[C@@H]1CCCCS1: 0

### C9H11NO

- CO/C=C/C=C\C=C\CC#N: 8
- CO/C=C/C=C/C=C\CC#N: 8
- CO/C=C/C=C\C=C/CC#N: 11
- CO/C=C/C=C/C=C/CC#N: 0

### C14H13F2NO

- C=C[C@@H](OC/C=C\c1ccc(C#N)cc1)C(F)F: 6
- C=C[C@@H](OC/C=C/c1ccc(C#N)cc1)C(F)F: 0